Bond strengths, calculated (isolated molecules, 298.15 K, from a machine-learned potential, ±0.5 kcal/mol)

**C1CC2COCSC2CCS1**

bond: radicals formed, bond dissociation enthalpy (kcal/mol)
C-H: [CH]1OCSC2CCSCCC12 + hydrogen atom ([H]), 97.7
C-H: [CH]1CSCCC2SCOCC12 + hydrogen atom ([H]), 94.7
C-H: C1C[C]2COCSC2CCS1 + hydrogen atom ([H]), 94.1
C-H: [CH]1CSCCC2COCSC12 + hydrogen atom ([H]), 93.9
C-H: [CH]1OCC2CCSCCC2S1 + hydrogen atom ([H]), 90.8
C-H: [CH]1CC2COCSC2CCS1 + hydrogen atom ([H]), 89.8
C-H: [CH]1CC2SCOCC2CCS1 + hydrogen atom ([H]), 89.5
C-H: C1C[C]2SCOCC2CCS1 + hydrogen atom ([H]), 88.1

**Cc1cocc1F**

C-F: Cc1[c]coc1 + fluorine atom ([F]), 127.3
C-H: Cc1co[c]c1F + hydrogen atom ([H]), 121.5
C-H: Cc1[c]occ1F + hydrogen atom ([H]), 119.8
C-C: methyl radical ([CH3]) + Fc1[c]coc1, 112.4
C-H: [CH2]c1cocc1F + hydrogen atom ([H]), 91.2

**Fc1cnnc(S)c1**

C-F: fluorine atom ([F]) + Sc1c[c]cnn1, 124.0
C-H: Fc1[c]c(S)nnc1 + hydrogen atom ([H]), 114.2
C-H: Fc1[c]nnc(S)c1 + hydrogen atom ([H]), 110.2
S-H: Fc1cnnc([S])c1 + hydrogen atom ([H]), 87.9
C-S: Fc1c[c]nnc1 + sulfanyl radical ([SH]), 86.3

**COC(=O)N1CCC(F)CC1**

C-F: COC(=O)N1CC[CH]CC1 + fluorine atom ([F]), 115.2
C-H: COC(=O)N1C[CH]C(F)CC1 + hydrogen atom ([H]), 101.7
C-H: [CH2]OC(=O)N1CCC(F)CC1 + hydrogen atom ([H]), 99.9
C-H: COC(=O)N1CC[C](F)CC1 + hydrogen atom ([H]), 98.7
C-O: methoxy radical (C[O]) + O=[C]N1CCC(F)CC1, 97.9
C-N: CO[C]=O + FC1CC[N]CC1, 97.5
C-H: COC(=O)N1[CH]CC(F)CC1 + hydrogen atom ([H]), 93.9
C-O: methyl radical ([CH3]) + [O]C(=O)N1CCC(F)CC1, 85.2

**Fc1ccccc1Br**

C-F: fluorine atom ([F]) + Brc1[c]cccc1, 125.5
C-H: Fc1[c]cccc1Br + hydrogen atom ([H]), 115.1
C-H: Fc1ccc[c]c1Br + hydrogen atom ([H]), 114.1
C-H: Fc1cc[c]cc1Br + hydrogen atom ([H]), 113.7
C-H: Fc1c[c]ccc1Br + hydrogen atom ([H]), 113.6
C-Br: Fc1[c]cccc1 + bromine atom ([Br]), 82.1

**CC(=O)Oc1cccc(S(=O)(=O)NCC#N)c1**

C-H: CC(=O)Oc1cc[c]c(S(=O)(=O)NCC#N)c1 + hydrogen atom ([H]), 115.2
C-H: CC(=O)Oc1[c]ccc(S(=O)(=O)NCC#N)c1 + hydrogen atom ([H]), 114.7
C-H: CC(=O)Oc1[c]c(S(=O)(=O)NCC#N)ccc1 + hydrogen atom ([H]), 113.9
C-H: CC(=O)Oc1c[c]cc(S(=O)(=O)NCC#N)c1 + hydrogen atom ([H]), 113.6
C-C: [CH2]NS(=O)(=O)c1cccc(OC(C)=O)c1 + [C]#N, 112.0
N-H: CC(=O)Oc1cccc(S(=O)(=O)[N]CC#N)c1 + hydrogen atom ([H]), 104.0
C-O: CC([O])=O + N#CCNS(=O)(=O)c1c[c]ccc1, 100.9
C-H: [CH2]C(=O)Oc1cccc(S(=O)(=O)NCC#N)c1 + hydrogen atom ([H]), 98.5
C-C: methyl radical ([CH3]) + N#CCNS(=O)(=O)c1cccc(O[C]=O)c1, 94.8
C-H: CC(=O)Oc1cccc(S(=O)(=O)N[CH]C#N)c1 + hydrogen atom ([H]), 87.3
C-S: CC(=O)Oc1c[c]ccc1 + N#CCN[S](=O)=O, 87.2
C-N: CC(=O)Oc1cccc(S([NH])(=O)=O)c1 + [CH2]C#N, 79.5
C-O: acetyl radical (C[C]=O) + N#CCNS(=O)(=O)c1cccc([O])c1, 78.9
N-S: CC(=O)Oc1cccc([S](=O)=O)c1 + N#CC[NH], 74.8

**ON=C(CC(F)F)c1ccncc1**

C-F: ON=C(C[CH]F)c1ccncc1 + fluorine atom ([F]), 121.3
C-H: ON=C(CC(F)F)c1[c]cncc1 + hydrogen atom ([H]), 112.8
C-C: ON=[C]CC(F)F + [c]1ccncc1, 110.6
C-H: ON=C(CC(F)F)c1c[c]ncc1 + hydrogen atom ([H]), 107.6
C-H: ON=C(C[C](F)F)c1ccncc1 + hydrogen atom ([H]), 102.9
C-C: ON=[C]c1ccncc1 + [CH2]C(F)F, 96.9
C-H: ON=C([CH]C(F)F)c1ccncc1 + hydrogen atom ([H]), 91.2
O-H: [O]N=C(CC(F)F)c1ccncc1 + hydrogen atom ([H]), 84.8
C-C: [CH2]C(=NO)c1ccncc1 + F[CH]F, 82.5
N-O: hydroxyl radical ([OH]) + [N]=C(CC(F)F)c1ccncc1, 65.0

**CP(C)CC(=O)SCCC(=O)O**

O-H: CP(C)CC(=O)SCCC([O])=O + hydrogen atom ([H]), 110.3
C-O: CP(C)CC(=O)SCC[C]=O + hydroxyl radical ([OH]), 109.3
C-H: [CH2]P(C)CC(=O)SCCC(=O)O + hydrogen atom ([H]), 98.6
C-H: CP(C)CC(=O)S[CH]CC(=O)O + hydrogen atom ([H]), 97.1
C-H: CP(C)CC(=O)SC[CH]C(=O)O + hydrogen atom ([H]), 93.7
C-C: [CH2]CSC(=O)CP(C)C + O=[C]O, 92.2
C-H: CP(C)[CH]C(=O)SCCC(=O)O + hydrogen atom ([H]), 89.5
C-C: [CH2]P(C)C + O=[C]SCCC(=O)O, 80.4
C-C: [CH2]SC(=O)CP(C)C + [CH2]C(=O)O, 80.4
C-S: CP(C)C[C]=O + O=C(O)CC[S], 76.5
C-P: methyl radical ([CH3]) + C[P]CC(=O)SCCC(=O)O, 74.6
C-S: CP(C)CC(=O)[S] + [CH2]CC(=O)O, 72.9
C-P: C[P]C + [CH2]C(=O)SCCC(=O)O, 69.6